Computed conformers of CN(C)[C@H](O)C(=O)OCCO (gas phase, atoms numbered as in the SMILES, hydrogens last, machine-learned potential, ±0.4 kJ/mol)

{"conformer": "1", "shape": "C1-N2-C4-O5 59°; N2-C4-O5-H19 -104°; N2-C4-C6-O7 111°; C4-C6-O8-C9 -179°; C6-O8-C9-C10 -70°; hydrogen bond O5-H···O7 2.08 Å; hydrogen bond O11-H···O7 1.95 Å", "relative_energy_kj_per_mol": 0.00}
{"conformer": "2", "shape": "C1-N2-C4-O5 59°; N2-C4-O5-H19 -105°; N2-C4-C6-O7 111°; C4-C6-O8-C9 174°; C6-O8-C9-C10 73°; hydrogen bond O5-H···O7 2.08 Å; hydrogen bond O11-H···O7 1.94 Å", "relative_energy_kj_per_mol": 0.54}
{"conformer": "3", "shape": "C1-N2-C4-O5 60°; N2-C4-O5-H19 -107°; N2-C4-C6-O7 113°; C4-C6-O8-C9 179°; C6-O8-C9-C10 88°; hydrogen bond O5-H···O7 2.07 Å", "relative_energy_kj_per_mol": 2.07}
{"conformer": "4", "shape": "C1-N2-C4-O5 68°; N2-C4-O5-H19 -110°; N2-C4-C6-O7 104°; C4-C6-O8-C9 175°; C6-O8-C9-C10 177°; hydrogen bond O5-H···O7 2.07 Å", "relative_energy_kj_per_mol": 6.64}
{"conformer": "5", "shape": "C1-N2-C4-O5 -66°; N2-C4-O5-H19 -105°; N2-C4-C6-O7 111°; C4-C6-O8-C9 178°; C6-O8-C9-C10 84°; hydrogen bond O5-H···O7 2.07 Å", "relative_energy_kj_per_mol": 8.00}